## Torsional energies (computed, isolated molecules, the rest relaxed at each angle, atoms numbered as in the SMILES, hydrogens last, ±0.4 kJ/mol)

### FC(F)(F)c1ccc(C2=NOCC2)cc1

F1-C2-C5-C6 angle (degrees): energy (kJ/mol)
- -120: 0
- -60: 0
- 0: 0
- 60: 0
- 120: 0
- 180: 0

### C=C(C)[C@@H]1CCC(=O)N1

C1-C2-C4-C5 angle (degrees): energy (kJ/mol)
- -120: 0
- -60: 13
- 0: 9
- 60: 10
- 120: 1
- 180: 16

### CP(C)CC(=O)Cl

P2-C4-C5-O6 angle (degrees): energy (kJ/mol)
- -120: 2
- -60: 4
- 0: 4
- 60: 4
- 120: 2
- 180: 14